Conformers of O=C(O)Cc1ccc(C(F)(F)F)o1 (calculated, isolated molecules, atoms numbered as in the SMILES, hydrogens last, machine-learned potential, ±0.1 kcal/mol):

{"conformer": "1", "shape": "O1-C2-O3-H14 0°; O1-C2-C4-C5 12°; C2-C4-C5-C6 -104°; C7-C8-C9-F10 124°", "delta_e_kcal_per_mol": 0.00}
{"conformer": "2", "shape": "O1-C2-O3-H14 1°; O1-C2-C4-C5 -140°; C2-C4-C5-C6 -116°; C7-C8-C9-F10 -120°", "delta_e_kcal_per_mol": 0.38}
{"conformer": "3", "shape": "O1-C2-O3-H14 -178°; O1-C2-C4-C5 139°; C2-C4-C5-C6 -110°; C7-C8-C9-F10 4°", "delta_e_kcal_per_mol": 3.14}